Calculated conformers (isolated molecules, atoms numbered as in the SMILES, hydrogens last, machine-learned potential, ±0.1 kcal/mol)

C=C/C=C(/C(=O)B(O)O)c1ccc(N)cc1:

| conformer | shape | energy above the lowest (kcal/mol) |
| --- | --- | --- |
| 1 | C1-C2-C3-C4 -177°; C3-C4-C5-O6 176°; C4-C5-B7-O8 -180°; C5-B7-O8-H21 0°; C5-B7-O9-H22 -179°; hydrogen bond O8-H···O6 2.08 Å | 0.00 |
| 2 | C1-C2-C3-C4 -177°; C3-C4-C5-O6 23°; C4-C5-B7-O8 179°; C5-B7-O8-H21 0°; C5-B7-O9-H22 -6°; hydrogen bond O8-H···O6 2.17 Å | 1.40 |
| 3 | C1-C2-C3-C4 174°; C3-C4-C5-O6 157°; C4-C5-B7-O8 -23°; C5-B7-O8-H21 1°; C5-B7-O9-H22 3°; hydrogen bond O9-H···O6 2.26 Å | 3.40 |

C=C/C=C(/C(=O)B(O)O)c1ccco1:

| conformer | shape | energy above the lowest (kcal/mol) |
| --- | --- | --- |
| 1 | C1-C2-C3-C4 -179°; C3-C4-C5-O6 173°; C4-C5-B7-O8 -2°; C5-B7-O8-H19 -179°; C5-B7-O9-H20 0°; hydrogen bond O9-H···O6 2.06 Å | 0.00 |
| 2 | C1-C2-C3-C4 -175°; C3-C4-C5-O6 28°; C4-C5-B7-O8 -175°; C5-B7-O8-H19 -1°; C5-B7-O9-H20 -5°; hydrogen bond O8-H···O6 2.22 Å | 2.44 |
| 3 | C1-C2-C3-C4 -179°; C3-C4-C5-O6 27°; C4-C5-B7-O8 -3°; C5-B7-O8-H19 -7°; C5-B7-O9-H20 1°; hydrogen bond O9-H···O6 2.14 Å | 3.13 |
| 4 | C1-C2-C3-C4 -178°; C3-C4-C5-O6 32°; C4-C5-B7-O8 -2°; C5-B7-O8-H19 -8°; C5-B7-O9-H20 0°; hydrogen bond O9-H···O6 2.16 Å | 3.19 |
| 5 | C1-C2-C3-C4 179°; C3-C4-C5-O6 -19°; C4-C5-B7-O8 112°; C5-B7-O8-H19 174°; C5-B7-O9-H20 -176° | 8.28 |

C=C/C=C(/C(=O)Br)c1ccc(C(F)(F)F)cc1:

| conformer | shape | energy above the lowest (kcal/mol) |
| --- | --- | --- |
| 1 | C1-C2-C3-C4 180°; C3-C4-C5-O6 179°; C3-C4-C8-C9 -89°; C10-C11-C12-F13 -32° | 0.00 |
| 2 | C1-C2-C3-C4 180°; C3-C4-C5-O6 180°; C3-C4-C8-C9 -90°; C10-C11-C12-F13 -89° | 0.04 |
| 3 | C1-C2-C3-C4 180°; C3-C4-C5-O6 0°; C3-C4-C8-C9 -90°; C10-C11-C12-F13 -152° | 0.43 |
| 4 | C1-C2-C3-C4 -31°; C3-C4-C5-O6 -178°; C3-C4-C8-C9 -63°; C10-C11-C12-F13 -154° | 3.60 |
| 5 | C1-C2-C3-C4 -28°; C3-C4-C5-O6 -15°; C3-C4-C8-C9 -69°; C10-C11-C12-F13 -31° | 4.14 |

C=C/C=C(\C(=O)Br)c1ccc(C(F)(F)F)cc1:

| conformer | shape | energy above the lowest (kcal/mol) |
| --- | --- | --- |
| 1 | C1-C2-C3-C4 179°; C3-C4-C5-O6 44°; C3-C4-C8-C9 -138°; C10-C11-C12-F13 -49° | 0.00 |
| 2 | C1-C2-C3-C4 -180°; C3-C4-C5-O6 43°; C3-C4-C8-C9 -139°; C10-C11-C12-F13 42° | 0.00 |
| 3 | C1-C2-C3-C4 -41°; C3-C4-C5-O6 110°; C3-C4-C8-C9 -32°; C10-C11-C12-F13 -167° | 4.45 |
| 4 | C1-C2-C3-C4 -46°; C3-C4-C5-O6 69°; C3-C4-C8-C9 -146°; C10-C11-C12-F13 -34° | 4.56 |
| 5 | C1-C2-C3-C4 -40°; C3-C4-C5-O6 -72°; C3-C4-C8-C9 57°; C10-C11-C12-F13 143° | 6.49 |

C=C/C=C(/C(=O)Br)c1ccc(Cl)cc1:

| conformer | shape | energy above the lowest (kcal/mol) |
| --- | --- | --- |
| 1 | C1-C2-C3-C4 180°; C3-C4-C5-O6 179°; C3-C4-C8-C9 89° | 0.00 |
| 2 | C1-C2-C3-C4 -180°; C3-C4-C5-O6 0°; C3-C4-C8-C9 90° | 0.40 |
| 3 | C1-C2-C3-C4 -32°; C3-C4-C5-O6 -178°; C3-C4-C8-C9 118° | 3.60 |
| 4 | C1-C2-C3-C4 -27°; C3-C4-C5-O6 -15°; C3-C4-C8-C9 -69° | 4.10 |

C=C/C=C(\C(=O)Br)c1ccc(Cl)cc1:

| conformer | shape | energy above the lowest (kcal/mol) |
| --- | --- | --- |
| 1 | C1-C2-C3-C4 -178°; C3-C4-C5-O6 -46°; C3-C4-C8-C9 -40° | 0.00 |
| 2 | C1-C2-C3-C4 -40°; C3-C4-C5-O6 -67°; C3-C4-C8-C9 -35° | 3.85 |
| 3 | C1-C2-C3-C4 -40°; C3-C4-C5-O6 104°; C3-C4-C8-C9 -144° | 4.25 |